Calculated vibrations (isolated molecules, harmonic)

O=S(=O)(N[C@@H]1CC[C@@H](CCO)[C@H]2CCNNC[C@@H]21)c1ccccc1, C17H27N3O3S

Harmonic vibrations (cm^-1): 22, 29, 41, 48, 65, 77, 90, 119, 144, 158, 184, 188, 202, 222, 225, 249, 275, 281, 289, 316, 334, 350, 367, 389, 410, 410, 441, 452, 467, 469, 488, 538, 546, 572, 589, 597, 620, 622, 671, 677, 708, 739, 769, 771, 793, 829, 854, 861, 870, 880, 898, 914, 936, 950, 957, 968, 984, 1001, 1008, 1012, 1016, 1024, 1031, 1045, 1049, 1076, 1086, 1095, 1099, 1114, 1115, 1121, 1131, 1141, 1159, 1175, 1175, 1188, 1194, 1200, 1207, 1229, 1243, 1256, 1266, 1287, 1289, 1308, 1314, 1322, 1327, 1337, 1344, 1346, 1347, 1354, 1360, 1382, 1389, 1393, 1395, 1402, 1406, 1412, 1432, 1458, 1473, 1475, 1478, 1479, 1482, 1485, 1494, 1499, 1509, 1515, 1527, 1530, 1629, 1636, 2977, 2993, 2995, 3007, 3012, 3023, 3029, 3038, 3042, 3043, 3050, 3054, 3056, 3063, 3083, 3090, 3100, 3105, 3183, 3192, 3200, 3206, 3212, 3399, 3425, 3528, 3854
Zero-point energy: 277.5 kcal/mol
Entropy at 298.15 K (vibrations below 60 cm^-1 counted as 60): 645.9 J/(mol K)
Rotational constants (GHz): 0.343, 0.145, 0.130

O=S(=O)(N[C@@H]1CC[C@@H](CCO)[C@H]2CCNNC[C@H]21)c1ccccc1, C17H27N3O3S

Harmonic vibrations (cm^-1): 17, 28, 35, 42, 55, 67, 93, 101, 119, 155, 173, 187, 199, 230, 242, 247, 275, 279, 294, 318, 329, 343, 358, 385, 407, 411, 433, 450, 466, 474, 482, 492, 529, 536, 564, 592, 611, 616, 622, 649, 704, 734, 759, 769, 794, 805, 860, 866, 874, 887, 899, 910, 926, 944, 948, 961, 983, 998, 1013, 1015, 1016, 1034, 1039, 1045, 1047, 1068, 1085, 1092, 1097, 1109, 1116, 1120, 1132, 1144, 1148, 1158, 1167, 1176, 1195, 1200, 1205, 1225, 1232, 1256, 1268, 1275, 1293, 1311, 1315, 1320, 1324, 1336, 1345, 1350, 1353, 1368, 1382, 1384, 1385, 1392, 1396, 1406, 1416, 1422, 1423, 1429, 1460, 1476, 1480, 1480, 1486, 1488, 1491, 1494, 1499, 1516, 1519, 1520, 1631, 1636, 2973, 2996, 3002, 3007, 3010, 3022, 3023, 3024, 3034, 3039, 3054, 3056, 3072, 3074, 3081, 3086, 3095, 3101, 3185, 3194, 3202, 3209, 3213, 3497, 3526, 3564, 3837
Zero-point energy: 277.2 kcal/mol
Entropy at 298.15 K (vibrations below 60 cm^-1 counted as 60): 653.8 J/(mol K)
Rotational constants (GHz): 0.294, 0.150, 0.117

Fc1cnnc(CSc2ccccc2)c1, C11H9FN2S

Harmonic vibrations (cm^-1): 16, 26, 58, 115, 148, 194, 230, 244, 305, 363, 406, 419, 438, 451, 481, 527, 551, 622, 626, 703, 705, 735, 749, 759, 797, 851, 889, 917, 921, 928, 986, 989, 1003, 1014, 1033, 1047, 1105, 1107, 1121, 1157, 1162, 1174, 1209, 1230, 1264, 1308, 1328, 1361, 1414, 1457, 1469, 1476, 1520, 1602, 1623, 1635, 1644, 3062, 3125, 3177, 3187, 3196, 3207, 3210, 3213, 3216
Zero-point energy: 111.8 kcal/mol
Entropy at 298.15 K (vibrations below 60 cm^-1 counted as 60): 467.3 J/(mol K)
Rotational constants (GHz): 0.835, 0.353, 0.328

O=C(Nc1ccccc1)[C@@]12CC[C@@H]3NCCC[C@@H]3C[C@@H]1CCCO2, C20H28N2O2

Harmonic vibrations (cm^-1): 24, 30, 48, 67, 84, 110, 119, 148, 166, 184, 186, 207, 228, 247, 271, 291, 325, 337, 344, 348, 385, 414, 416, 428, 451, 469, 514, 516, 524, 536, 570, 578, 596, 626, 649, 680, 705, 708, 751, 766, 768, 789, 808, 848, 853, 862, 869, 881, 888, 903, 920, 921, 927, 942, 952, 984, 988, 993, 1005, 1012, 1015, 1026, 1045, 1052, 1068, 1076, 1090, 1101, 1108, 1112, 1125, 1136, 1153, 1165, 1172, 1175, 1188, 1198, 1203, 1214, 1228, 1229, 1241, 1254, 1268, 1282, 1287, 1295, 1305, 1326, 1336, 1341, 1346, 1356, 1356, 1365, 1371, 1375, 1382, 1386, 1394, 1400, 1405, 1408, 1421, 1422, 1476, 1478, 1484, 1490, 1494, 1500, 1503, 1507, 1515, 1517, 1526, 1534, 1571, 1642, 1653, 1739, 2926, 2978, 2994, 3004, 3015, 3029, 3029, 3030, 3042, 3042, 3049, 3056, 3063, 3076, 3080, 3081, 3084, 3092, 3094, 3103, 3106, 3166, 3186, 3196, 3210, 3251, 3522, 3582
Zero-point energy: 288.9 kcal/mol
Entropy at 298.15 K (vibrations below 60 cm^-1 counted as 60): 609.3 J/(mol K)
Rotational constants (GHz): 0.531, 0.123, 0.112

O=C(Nc1ccccc1)[C@@]12CC[C@@H]3NCCC[C@H]3C[C@@H]1CCCO2, C20H28N2O2

Harmonic vibrations (cm^-1): 24, 30, 45, 74, 82, 98, 114, 156, 160, 180, 196, 204, 234, 264, 273, 285, 310, 343, 347, 356, 369, 387, 413, 417, 449, 459, 485, 510, 520, 532, 560, 581, 605, 625, 642, 678, 695, 707, 751, 768, 774, 791, 802, 811, 849, 863, 871, 875, 890, 901, 908, 916, 922, 960, 985, 985, 989, 1006, 1010, 1013, 1020, 1047, 1053, 1056, 1069, 1074, 1090, 1108, 1110, 1122, 1134, 1146, 1150, 1164, 1172, 1172, 1178, 1198, 1204, 1215, 1234, 1243, 1252, 1255, 1266, 1289, 1298, 1305, 1319, 1323, 1326, 1338, 1344, 1354, 1356, 1368, 1370, 1374, 1383, 1389, 1395, 1400, 1409, 1413, 1423, 1426, 1475, 1478, 1484, 1487, 1492, 1495, 1499, 1502, 1509, 1512, 1522, 1533, 1570, 1642, 1653, 1744, 2878, 2932, 3007, 3010, 3018, 3024, 3034, 3034, 3036, 3040, 3044, 3055, 3064, 3072, 3080, 3083, 3087, 3087, 3093, 3110, 3117, 3166, 3186, 3196, 3210, 3250, 3516, 3585
Zero-point energy: 288.8 kcal/mol
Entropy at 298.15 K (vibrations below 60 cm^-1 counted as 60): 610.9 J/(mol K)
Rotational constants (GHz): 0.526, 0.117, 0.109

CCO[C@@]12[C@@H](CO)CN[C@@H]1CSC[C@@H]2CC, C12H23NO2S

Harmonic vibrations (cm^-1): 39, 55, 84, 103, 129, 151, 155, 165, 187, 210, 239, 258, 266, 285, 295, 306, 323, 329, 388, 394, 427, 444, 477, 561, 577, 623, 657, 715, 748, 764, 787, 809, 829, 843, 861, 876, 910, 914, 946, 960, 986, 992, 1001, 1038, 1052, 1070, 1079, 1104, 1108, 1115, 1134, 1143, 1152, 1167, 1180, 1188, 1198, 1209, 1239, 1252, 1271, 1280, 1305, 1312, 1318, 1330, 1332, 1343, 1364, 1379, 1382, 1396, 1405, 1412, 1420, 1431, 1455, 1465, 1469, 1477, 1495, 1497, 1508, 1508, 1514, 1515, 1520, 1536, 3013, 3026, 3032, 3037, 3040, 3044, 3046, 3050, 3055, 3056, 3064, 3078, 3086, 3087, 3108, 3113, 3120, 3123, 3128, 3130, 3131, 3523, 3781
Zero-point energy: 218.7 kcal/mol
Entropy at 298.15 K (vibrations below 60 cm^-1 counted as 60): 537.2 J/(mol K)
Rotational constants (GHz): 0.545, 0.431, 0.359